Calculated bond lengths and angles (gas phase, atoms numbered as in the SMILES, hydrogens last):

C=C[C@@H](OC/C=C\C(=C)C)C(=O)OC:

bond	length (Å)
C1=C2	1.329
C2-C3	1.503
C3-O4	1.395
O4-C5	1.429
C5-C6	1.498
C6=C7	1.344
C7-C8	1.467
C8=C9	1.343
C8-C10	1.502
C3-C11	1.529
C11=O12	1.201
C11-O13	1.343
O13-C14	1.433

angle	value (degrees)
C1-C2-C3	123.6
C2-C3-O4	110.1
C2-C3-C11	109.2
O4-C3-C11	111.3
C3-O4-C5	113.3
O4-C5-C6	110.6
C5-C6-C7	130.9
C6-C7-C8	131.9
C7-C8-C9	117.6
C7-C8-C10	122.5
C9-C8-C10	119.9
C3-C11-O12	125.8
C3-C11-O13	110.1
O12-C11-O13	124.1

C[C@@]1(S(C)(=O)=O)CCCC[C@@H]1O:

bond	length (Å)
C1-C2	1.530
C2-S3	1.812
S3-C4	1.769
S3=O5	1.434
S3=O6	1.445
C2-C7	1.538
C7-C8	1.529
C8-C9	1.525
C9-C10	1.526
C10-C11	1.525
C11-O12	1.410
C11-C2	1.548

angle	value (degrees)
C1-C2-S3	106.7
C1-C2-C7	112.0
C1-C2-C11	110.8
S3-C2-C7	105.7
S3-C2-C11	111.1
C7-C2-C11	110.3
C2-S3-C4	106.0
C2-S3-O5	108.5
C2-S3-O6	108.6
C4-S3-O5	107.8
C4-S3-O6	106.6
O5-S3-O6	118.6
C2-C7-C8	111.2
C7-C8-C9	111.8

C[C@@]1(S(C)(=O)=O)CCCC[C@H]1O:

bond	length (Å)
C1-C2	1.525
C2-S3	1.813
S3-C4	1.768
S3=O5	1.436
S3=O6	1.444
C2-C7	1.536
C7-C8	1.525
C8-C9	1.522
C9-C10	1.521
C10-C11	1.520
C11-O12	1.411
C11-C2	1.555

angle	value (degrees)
C1-C2-S3	109.1
C1-C2-C7	112.7
C1-C2-C11	111.8
S3-C2-C7	107.9
S3-C2-C11	104.9
C7-C2-C11	110.1
C2-S3-C4	106.5
C2-S3-O5	108.7
C2-S3-O6	107.8
C4-S3-O5	107.6
C4-S3-O6	106.9
O5-S3-O6	118.7
C2-C7-C8	112.2
C7-C8-C9	110.1